Computed heats of reaction (gas phase, 298.15 K, from a machine-learned potential, ±3 kJ/mol):

reaction                                                                                                             type                                             reaction enthalpy (kJ/mol)  ΔG (kJ/mol)  log10 K
CC(=O)Nc1cnc([N+](=O)[O-])nc1 + nitric acid (O[N+](=O)[O-]) = CC(=O)Nc1cnc([N+](=O)[O-])nc1[N+](=O)[O-] + water (O)  nitration of the aromatic ring with nitric acid  -106.2                      -98.8        17.3
CC(=O)Nc1cnc([N+](=O)[O-])nc1 + water (O) = acetic acid (CC(=O)O) + Nc1cnc([N+](=O)[O-])nc1                          hydrolysis of the C(=O)-N bond                   -1.6                        -7.1         1.2
CC(=O)Nc1cnc([N+](=O)[O-])nc1 + methane (C) = ethane (CC) + O=CNc1cnc([N+](=O)[O-])nc1                               exchange of groups with methane                  39.8                        39.3         -6.9
CC(=O)Nc1cnc([N+](=O)[O-])nc1 + chlorine (ClCl) = CC(=O)Nc1cnc([N+](=O)[O-])nc1Cl + hydrogen chloride (Cl)           chlorination of the aromatic ring                -130.0                      -126.8       22.2
CC(=O)Nc1cnc([N+](=O)[O-])nc1 + chlorine (ClCl) = O=C(CCl)Nc1cnc([N+](=O)[O-])nc1 + hydrogen chloride (Cl)           chlorination of a saturated carbon               -110.7                      -105.8       18.5
CC(=O)Nc1cnc([N+](=O)[O-])nc1 + 3 hydrogen ([H][H]) = CC(=O)Nc1cnc(N)nc1 + 2 water (O)                               reduction of the nitro group with hydrogen       -521.9                      -507.8       89.0
COCNc1cccc(S)c1 + chlorine (ClCl) = Sc1cccc(NCOCCl)c1 + hydrogen chloride (Cl)                                       chlorination of a saturated carbon               -138.0                      -134.1       23.5
COCNc1cccc(S)c1 + nitric acid (O[N+](=O)[O-]) = COCNc1ccc([N+](=O)[O-])c(S)c1 + water (O)                            nitration of the aromatic ring with nitric acid  -122.2                      -113.1       19.8
COCNc1cccc(S)c1 + nitric acid (O[N+](=O)[O-]) = COCNc1cc(S)ccc1[N+](=O)[O-] + water (O)                              nitration of the aromatic ring with nitric acid  -138.9                      -130.2       22.8
COCNc1cccc(S)c1 + chlorine (ClCl) = COCNc1cc(S)cc(Cl)c1 + hydrogen chloride (Cl)                                     chlorination of the aromatic ring                -123.2                      -121.0       21.2
COCNc1cccc(S)c1 + chlorine (ClCl) = COC(Cl)Nc1cccc(S)c1 + hydrogen chloride (Cl)                                     chlorination of a saturated carbon               -140.8                      -138.0       24.2
COCNc1cccc(S)c1 + chlorine (ClCl) = COCNc1cc(S)ccc1Cl + hydrogen chloride (Cl)                                       chlorination of the aromatic ring                -127.8                      -125.8       22.0